**Bonds broken and formed (computed, isolated molecules, 298.15 K, bond dissociation enthalpies in kJ/mol, from a machine-learned potential, ±2 kJ/mol)**

COCN=CC=C[SiH3] + Cl → [SiH3]C=CC=NCOCCl + [H][H]: ΔH 52 kJ/mol
  broken: C-H in COCN=CC=C[SiH3] 401, Cl-H in Cl 431
  formed: C-Cl in [SiH3]C=CC=NCOCCl 345, H-H in [H][H] 435

COc1ccc(N=CC=CCCO)cc1 + O → OO + CCC=CC=Nc1ccc(OC)cc1: ΔH 258 kJ/mol
  broken: O-C in COc1ccc(N=CC=CCCO)cc1 398, O-H in O 496
  formed: O-O in OO 210, C-H in CCC=CC=Nc1ccc(OC)cc1 426

CP(C)C=CC=N + O → CP(C)C=CC=NO + [H][H]: ΔH 174 kJ/mol
  broken: N-H in CP(C)C=CC=N 377, O-H in O 496
  formed: N-O in CP(C)C=CC=NO 264, H-H in [H][H] 435

CP(C)C=CC=NCl + [H][H] → CP(C)C=CC=N + Cl: ΔH -139 kJ/mol
  broken: N-Cl in CP(C)C=CC=NCl 234, H-H in [H][H] 435
  formed: N-H in CP(C)C=CC=N 377, Cl-H in Cl 431